Reaction thermochemistry, calculated (isolated molecules, 298.15 K, ±3 kJ/mol)

reaction: type | ΔH (kJ/mol) | ΔG (kJ/mol)
- O=C(O)CNC1CO1 + ClCl (chlorine) = O=C(O)CNC1(Cl)CO1 + Cl (hydrogen chloride): chlorination of a saturated carbon | -130 | -126
- O=C(O)CNC1CO1 + O (water) = O=C(O)CNC(O)CO: opening of the epoxide with water | -93 | -45
- O=C(O)CNC1CO1 + ClCl (chlorine) = O=C(O)CNC1OC1Cl + Cl (hydrogen chloride): chlorination of a saturated carbon | -130 | -127
- O=C(O)CNC1CO1 + CN (methylamine) = CNC(=O)CNC1CO1 + O (water): condensation of the acid with methylamine | -38 | -33
- O=C(O)CNCC(=O)O = CNCC(=O)O + O=C=O (carbon dioxide): loss of carbon dioxide | -30 | -73
- O=C(O)CNCC(=O)O + C (methane) = CC(=O)O (acetic acid) + CNCC(=O)O: exchange of groups with methane | 8 | -2
- O=C(O)CNCC(=O)O + ClCl (chlorine) = O=C(O)CNC(Cl)C(=O)O + Cl (hydrogen chloride): chlorination of a saturated carbon | -130 | -128
- O=C(O)CNCC(=O)O + C (methane) = CCNCC(=O)O + O=CO (formic acid): exchange of groups with methane | 31 | 23
- O=C(O)CNCCO + CO (methanol) = COC(=O)CNCCO + O (water): esterification with methanol | -22 | -17
- O=C(O)CNCCO + ClCl (chlorine) = O=C(O)CNC(Cl)CO + Cl (hydrogen chloride): chlorination of a saturated carbon | -142 | -142
- O=C(O)CNCCO + ClCl (chlorine) = O=C(O)C(Cl)NCCO + Cl (hydrogen chloride): chlorination of a saturated carbon | -128 | -129
- O=C(O)CNCCO + CN (methylamine) = CNC(=O)CNCCO + O (water): condensation of the acid with methylamine | -30 | -30